Relaxed molecules, calculated positions (Å). Atoms in no particular order

H1: at (-0.568, -1.868, 1.373)
H2: at (1.389, -3.393, 0.689)
H3: at (2.514, -0.899, 0.076)
H4: at (0.434, 3.704, 0.472)
C5: at (0.109, -1.190, 1.890)
H6: at (3.016, -2.952, 1.208)
H7: at (0.206, -1.136, -1.726)
H8: at (-1.880, 2.150, -2.220)
H9: at (2.144, -1.089, 2.545)
H10: at (-2.595, 0.748, -1.399)
C11: at (-1.354, 2.610, 0.321)
O12: at (-0.813, 0.274, 0.298)
C13: at (2.025, -2.555, 0.974)
O14: at (-0.700, 0.763, -3.847)
H15: at (-2.404, 2.541, 0.585)
C16: at (-1.658, 1.206, -1.727)
C17: at (-0.617, 3.644, 0.718)
H18: at (-0.445, -1.671, -3.285)
O19: at (2.078, -1.720, -0.174)
H20: at (-0.382, -0.888, 2.817)
C21: at (-0.981, 0.316, -2.756)
C22: at (-0.665, -1.108, -2.383)
C23: at (-0.803, 1.486, -0.498)
H24: at (1.328, -2.579, 2.990)
H25: at (0.227, 1.704, -0.775)
O26: at (1.219, 0.801, 1.109)
C27: at (1.447, -1.849, 2.189)
H28: at (-1.042, 4.446, 1.304)
H29: at (-1.492, -1.560, -1.836)
C30: at (0.264, 0.064, 1.069)

Bonds of each atom but hydrogen, with their lengths:
C5: H1 1.089, H20 1.092, C27 1.521, C30 1.507
C11: H15 1.085, C17 1.330, C23 1.496
O12: C23 1.450, C30 1.341
C13: H2 1.090, H6 1.093, O19 1.421, C27 1.519
O14: C21 1.212
C16: H8 1.088, H10 1.093, C21 1.520, C23 1.523
C17: H4 1.081, C11 1.330, H28 1.080
O19: H3 0.963, C13 1.421
C21: O14 1.212, C16 1.520, C22 1.506
C22: H7 1.091, H18 1.086, C21 1.506, H29 1.090
C23: C11 1.496, O12 1.450, C16 1.523, H25 1.089
O26: C30 1.207
C27: C5 1.521, H9 1.091, C13 1.519, H24 1.090
C30: C5 1.507, O12 1.341, O26 1.207

Double bonds: C11=C17, O14=C21, O26=C30

SMILES: C=C[C@H](CC(C)=O)OC(=O)CCCO

Atoms in the order of the SMILES: C17, C11, C23, C16, C21, C22, O14, O12, C30, O26, C5, C27, C13, O19

---

C1: at (2.251, 0.252, -0.842)
C2: at (-0.143, 0.686, -0.025)
H3: at (-0.801, 1.095, 1.963)
F4: at (-4.520, 0.963, 1.029)
O5: at (-0.464, 1.076, -1.118)
O6: at (2.680, -1.472, -2.736)
O7: at (1.020, -1.929, -1.152)
F8: at (-3.187, 1.332, 2.682)
H9: at (3.337, -0.838, -3.021)
H10: at (-1.043, -0.572, 1.432)
H11: at (2.083, 1.080, -1.534)
H12: at (0.910, -2.716, -1.690)
C13: at (-1.100, 0.473, 1.120)
O14: at (1.627, 0.243, 1.479)
F15: at (-3.461, -0.667, 1.957)
B16: at (1.986, -1.100, -1.627)
H17: at (3.276, 0.294, -0.473)
C18: at (1.321, 0.381, 0.316)
O19: at (-2.403, 0.805, 0.667)
C20: at (-3.371, 0.611, 1.571)

Bonds of each atom but hydrogen, with their lengths:
C1: H11 1.092, B16 1.586, H17 1.090, C18 1.491
C2: O5 1.204, C13 1.507, C18 1.534
F4: C20 1.318
O5: C2 1.204
O6: H9 0.956, B16 1.360
O7: H12 0.960, B16 1.359
F8: C20 1.337
C13: C2 1.507, H3 1.089, H10 1.092, O19 1.419
O14: C18 1.210
F15: C20 1.338
B16: C1 1.586, O6 1.360, O7 1.359
C18: C1 1.491, C2 1.534, O14 1.210
O19: C13 1.419, C20 1.339
C20: F4 1.318, F8 1.337, F15 1.338, O19 1.339

Double bonds: C2=O5, O14=C18

SMILES: O=C(COC(F)(F)F)C(=O)CB(O)O

Atoms in the order of the SMILES: O5, C2, C13, O19, C20, F8, F15, F4, C18, O14, C1, B16, O6, O7

---

H1: at (1.610, 1.499, -1.827)
H2: at (-0.889, 1.297, 0.517)
N3: at (-0.781, -1.536, 1.086)
C4: at (1.705, 1.645, -0.750)
C5: at (-1.262, -0.752, 0.106)
C6: at (0.994, 0.531, -0.037)
H7: at (0.213, -1.559, 1.268)
O8: at (-1.420, -2.761, 1.240)
H9: at (-2.143, -2.679, 0.591)
O10: at (1.597, -0.298, 0.612)
H11: at (1.243, 2.604, -0.513)
C12: at (-0.516, 0.533, -0.172)
O13: at (-2.304, -1.036, -0.476)
H14: at (2.755, 1.653, -0.473)
H15: at (-0.802, 0.860, -1.170)

Bonds of each atom but hydrogen, with their lengths:
N3: C5 1.344, H7 1.011, O8 1.390
C4: H1 1.091, C6 1.502, H11 1.091, H14 1.086
C5: N3 1.344, C12 1.512, O13 1.227
C6: C4 1.502, O10 1.213, C12 1.516
O8: N3 1.390, H9 0.975
O10: C6 1.213
C12: H2 1.094, C5 1.512, C6 1.516, H15 1.088
O13: C5 1.227

Double bonds: C5=O13, C6=O10

SMILES: CC(=O)CC(=O)NO

Atoms in the order of the SMILES: C4, C6, O10, C12, C5, O13, N3, O8